Computed conformers (gas phase, atoms numbered as in the SMILES, hydrogens last, from a machine-learned potential, ±0.1 kcal/mol)

**O=C(O)c1cccc(OCCl)c1**

| conformer | shape | energy above the lowest (kcal/mol) |
| --- | --- | --- |
| 1 | O1-C2-O3-H13 0°; O1-C2-C4-C5 179°; C7-C8-O9-C10 -175°; C8-O9-C10-Cl11 -78° | 0.00 |
| 2 | O1-C2-O3-H13 0°; O1-C2-C4-C5 0°; C7-C8-O9-C10 173°; C8-O9-C10-Cl11 78° | 0.14 |
| 3 | O1-C2-O3-H13 0°; O1-C2-C4-C5 -1°; C7-C8-O9-C10 9°; C8-O9-C10-Cl11 -79° | 0.36 |
| 4 | O1-C2-O3-H13 0°; O1-C2-C4-C5 -179°; C7-C8-O9-C10 -10°; C8-O9-C10-Cl11 79° | 0.41 |
| 5 | O1-C2-O3-H13 0°; O1-C2-C4-C5 180°; C7-C8-O9-C10 -180°; C8-O9-C10-Cl11 180° | 2.72 |

**O=CCOc1cccc(F)c1**

| conformer | shape | energy above the lowest (kcal/mol) |
| --- | --- | --- |
| 1 | O1-C2-C3-O4 163°; C2-C3-O4-C5 -72°; C3-O4-C5-C6 1° | 0.00 |
| 2 | O1-C2-C3-O4 179°; C2-C3-O4-C5 -179°; C3-O4-C5-C6 -1° | 0.04 |
| 3 | O1-C2-C3-O4 167°; C2-C3-O4-C5 -71°; C3-O4-C5-C6 179° | 0.19 |
| 4 | O1-C2-C3-O4 -2°; C2-C3-O4-C5 77°; C3-O4-C5-C6 178° | 1.24 |
| 5 | O1-C2-C3-O4 0°; C2-C3-O4-C5 -180°; C3-O4-C5-C6 179° | 1.65 |